Reaction enthalpies from bond strengths, calculated (gas phase, 298.15 K, bond dissociation enthalpies in kJ/mol, from a machine-learned potential, ±2 kJ/mol)

O=Cc1ccc(F)[nH]1 + C (methane) -> CF (fluoromethane) + O=Cc1ccc[nH]1: ΔH 17 kJ/mol
  broken: F-C in O=Cc1ccc(F)[nH]1 540, C-H in C (methane) 438
  formed: F-C in CF (fluoromethane) 461, C-H in O=Cc1ccc[nH]1 500

O=Cc1ccc(O)[nH]1 + O (water) -> O=CO (formic acid) + Oc1ccc[nH]1: ΔH 9 kJ/mol
  broken: C-C in O=Cc1ccc(O)[nH]1 473, O-H in O (water) 496
  formed: C-O in O=CO (formic acid) 457, C-H in Oc1ccc[nH]1 503